Calculated conformers of CS[C@@H]1NCCC[C@@H]1/N=N/c1ccccc1[C@@H](C)OC(F)(F)F (isolated molecules, atoms numbered as in the SMILES, hydrogens last, machine-learned potential, ±0.1 kcal/mol)

conformer	shape	energy above the lowest (kcal/mol)
1	C1-S2-C3-N4 173°; C7-C8-N9-N10 109°; N9-N10-C11-C12 -22°; C15-C16-C17-C18 -92°; C16-C17-O19-C20 94°; S2 on C3 equatorial; N9 on C8 axial	0.00
2	C1-S2-C3-N4 -170°; C7-C8-N9-N10 147°; N9-N10-C11-C12 32°; C15-C16-C17-C18 -72°; C16-C17-O19-C20 92°; S2 on C3 equatorial; N9 on C8 axial	0.19
3	C1-S2-C3-N4 -64°; C7-C8-N9-N10 113°; N9-N10-C11-C12 32°; C15-C16-C17-C18 112°; C16-C17-O19-C20 90°; S2 on C3 equatorial; N9 on C8 axial	0.61
4	C1-S2-C3-N4 -73°; C7-C8-N9-N10 126°; N9-N10-C11-C12 11°; C15-C16-C17-C18 -94°; C16-C17-O19-C20 96°; S2 on C3 equatorial; N9 on C8 axial	0.99
5	C1-S2-C3-N4 -169°; C7-C8-N9-N10 118°; N9-N10-C11-C12 24°; C15-C16-C17-C18 114°; C16-C17-O19-C20 89°; S2 on C3 equatorial; N9 on C8 axial	2.20